Acidities, calculated (isolated molecules, 298.15 K, ±0.4 kcal/mol):

NNc1ccncc1:

| ion formed | atom | deprotonation enthalpy (kcal/mol) |
| --- | --- | --- |
| N[N-]c1ccncc1 | N | 353.1 |
| [NH-]Nc1ccncc1 | N | 372.0 |

CN(C)C=CCN:

| ion formed | atom | deprotonation enthalpy (kcal/mol) |
| --- | --- | --- |
| CN(C)C=CC[NH-] | N | 396.7 |